Bond strengths (calculated, isolated molecules, 298.15 K, some bonds left out, machine-learned potential, ±0.02 eV):

CC(C)BCC1CCC1:

bond	radicals formed	bond dissociation enthalpy (eV)
B-H	CC(C)[B]CC1CCC1 + [H] (hydrogen atom)	4.489
C-B	[BH]C(C)C + [CH2]C1CCC1	4.391
C-H	CC(C)BCC1[CH]CC1 + [H] (hydrogen atom)	4.353
C-H	CC(C)BCC1C[CH]C1 + [H] (hydrogen atom)	4.343
C-B	C[CH]C (isopropyl radical) + [BH]CC1CCC1	4.253
C-H	CC(C)BC[C]1CCC1 + [H] (hydrogen atom)	3.924
C-H	CC(C)B[CH]C1CCC1 + [H] (hydrogen atom)	3.868
C-H	C[C](C)BCC1CCC1 + [H] (hydrogen atom)	3.660
C-C	[CH2]BC(C)C + [CH]1CCC1	3.567
C-C	[CH3] (methyl radical) + C[CH]BCC1CCC1	3.309

CC(C)CBS:

bond	radicals formed	bond dissociation enthalpy (eV)
B-S	[BH]CC(C)C + [SH] (sulfanyl radical)	4.826
B-H	CC(C)C[B]S + [H] (hydrogen atom)	4.480
C-H	[CH2]C(C)CBS + [H] (hydrogen atom)	4.417
C-B	[CH2]C(C)C + [BH]S	4.354
C-H	C[C](C)CBS + [H] (hydrogen atom)	4.167
C-H	CC(C)[CH]BS + [H] (hydrogen atom)	3.928
C-C	[CH3] (methyl radical) + C[CH]CBS	3.711
S-H	CC(C)CB[S] + [H] (hydrogen atom)	3.687
C-C	C[CH]C (isopropyl radical) + [CH2]BS	3.449

CCBCCc1ccccc1:

bond	radicals formed	bond dissociation enthalpy (eV)
C-H	CCBCCc1cc[c]cc1 + [H] (hydrogen atom)	4.897
C-H	CCBCCc1[c]cccc1 + [H] (hydrogen atom)	4.896
C-H	CCBCCc1c[c]ccc1 + [H] (hydrogen atom)	4.878
B-H	CC[B]CCc1ccccc1 + [H] (hydrogen atom)	4.506
C-B	[BH]CC + [CH2]Cc1ccccc1	4.427
C-B	[CH2]C (ethyl radical) + [BH]CCc1ccccc1	4.388
C-H	[CH2]CBCCc1ccccc1 + [H] (hydrogen atom)	4.337
C-H	CCB[CH]Cc1ccccc1 + [H] (hydrogen atom)	3.915
C-H	C[CH]BCCc1ccccc1 + [H] (hydrogen atom)	3.871
C-H	CCBC[CH]c1ccccc1 + [H] (hydrogen atom)	3.660
C-C	[CH3] (methyl radical) + [CH2]BCCc1ccccc1	3.523
C-C	[CH2]BCC + [CH2]c1ccccc1 (benzyl radical)	2.997

CCBCN:

bond	radicals formed	bond dissociation enthalpy (eV)
B-H	CC[B]CN + [H] (hydrogen atom)	4.521
C-B	[CH2]C (ethyl radical) + [BH]CN	4.395
N-H	CCBC[NH] + [H] (hydrogen atom)	4.258
C-H	[CH2]CBCN + [H] (hydrogen atom)	4.190
C-B	[BH]CC + [CH2]N	4.056
C-H	C[CH]BCN + [H] (hydrogen atom)	3.870
C-C	[CH3] (methyl radical) + [CH2]BCN	3.511
C-N	[CH2]BCC + [NH2] (amino radical)	3.311
C-H	CCB[CH]N + [H] (hydrogen atom)	3.091

CCCBNC(C)=O:

bond	radicals formed	bond dissociation enthalpy (eV)
B-N	[BH]CCC + CC([NH])=O	6.115
N-H	CCCB[N]C(C)=O + [H] (hydrogen atom)	4.851
B-H	CCC[B]NC(C)=O + [H] (hydrogen atom)	4.577
C-N	CCCB[NH] + C[C]=O (acetyl radical)	4.439
C-B	[CH2]CC + [BH]NC(C)=O	4.432
C-H	[CH2]CCBNC(C)=O + [H] (hydrogen atom)	4.414
C-H	[CH2]C(=O)NBCCC + [H] (hydrogen atom)	4.255
C-H	C[CH]CBNC(C)=O + [H] (hydrogen atom)	4.192
C-H	CC[CH]BNC(C)=O + [H] (hydrogen atom)	3.962
C-C	CCCBN[C]=O + [CH3] (methyl radical)	3.872
C-C	[CH3] (methyl radical) + [CH2]CBNC(C)=O	3.782
C-C	[CH2]C (ethyl radical) + [CH2]BNC(C)=O	3.511

CN(C)BCB(O)O:

bond	radicals formed	bond dissociation enthalpy (eV)
B-O	CN(C)BC[B]O + [OH] (hydroxyl radical)	6.442
B-N	C[N]C + [BH]CB(O)O	5.620
O-H	CN(C)BCB([O])O + [H] (hydrogen atom)	4.922
B-H	CN(C)[B]CB(O)O + [H] (hydrogen atom)	4.559
C-B	[BH]N(C)C + [CH2]B(O)O	4.382
C-B	[CH2]BN(C)C + O[B]O	4.359
C-H	CN(C)B[CH]B(O)O + [H] (hydrogen atom)	4.056
C-H	[CH2]N(C)BCB(O)O + [H] (hydrogen atom)	4.041
C-N	[CH3] (methyl radical) + C[N]BCB(O)O	3.945

CN(C)BCCc1ccccc1:

bond	radicals formed	bond dissociation enthalpy (eV)
B-N	C[N]C + [BH]CCc1ccccc1	5.668
C-H	CN(C)BCCc1cc[c]cc1 + [H] (hydrogen atom)	4.894
C-H	CN(C)BCCc1[c]cccc1 + [H] (hydrogen atom)	4.882
C-H	CN(C)BCCc1c[c]ccc1 + [H] (hydrogen atom)	4.873
B-H	CN(C)[B]CCc1ccccc1 + [H] (hydrogen atom)	4.559
C-C	[CH2]CBN(C)C + [c]1ccccc1 (phenyl radical)	4.440
C-B	[BH]N(C)C + [CH2]Cc1ccccc1	4.429
C-H	[CH2]N(C)BCCc1ccccc1 + [H] (hydrogen atom)	4.086
C-H	CN(C)B[CH]Cc1ccccc1 + [H] (hydrogen atom)	4.040
C-N	[CH3] (methyl radical) + C[N]BCCc1ccccc1	3.925
C-H	CN(C)BC[CH]c1ccccc1 + [H] (hydrogen atom)	3.793
C-C	[CH2]BN(C)C + [CH2]c1ccccc1 (benzyl radical)	3.068

CN(C)BCOC(F)(F)F:

bond	radicals formed	bond dissociation enthalpy (eV)
B-N	C[N]C + [BH]COC(F)(F)F	5.702
C-F	CN(C)BCO[C](F)F + [F] (fluorine atom)	5.596
B-H	CN(C)[B]COC(F)(F)F + [H] (hydrogen atom)	4.572
C-B	[BH]N(C)C + [CH2]OC(F)(F)F	4.400
C-O	CN(C)BC[O] + F[C](F)F	4.396
C-H	[CH2]N(C)BCOC(F)(F)F + [H] (hydrogen atom)	4.108
C-O	[CH2]BN(C)C + [O]C(F)(F)F	3.938
C-H	CN(C)B[CH]OC(F)(F)F + [H] (hydrogen atom)	3.882
C-N	[CH3] (methyl radical) + C[N]BCOC(F)(F)F	3.876